## Calculated bond lengths and angles of CS[C@H](C)CCC(C)=O (gas phase, atoms numbered as in the SMILES, hydrogens last)

bond: length (Å)
C1-S2: 1.801
S2-C3: 1.818
C3-C4: 1.521
C3-C5: 1.527
C5-C6: 1.522
C6-C7: 1.517
C7-C8: 1.503
C7=O9: 1.213
C1-H10: 1.087
C1-H11: 1.087
C1-H12: 1.088
C3-H13: 1.094
C4-H14: 1.090
C4-H15: 1.091
C4-H16: 1.088
C5-H17: 1.092
C5-H18: 1.091
C6-H19: 1.095
C6-H20: 1.091
C8-H21: 1.091
C8-H22: 1.090
C8-H23: 1.086

angle: value (degrees)
C1-S2-C3: 102.1
S2-C3-C4: 112.6
S2-C3-C5: 113.4
C4-C3-C5: 111.4
C3-C5-C6: 113.5
C5-C6-C7: 113.6
C6-C7-C8: 116.6
C6-C7-O9: 121.2
C8-C7-O9: 122.0